**Length of the C-C bond by substituent (computed, isolated molecules)**

substituent: molecule; length of the C-C bond (Å)
fluoro: [N-]=[N+]=NCCF; 1.507
nitro: [N-]=[N+]=NCC[N+](=O)[O-]; 1.509
methoxy: COCCN=[N+]=[N-]; 1.510
amino: [N-]=[N+]=NCCN; 1.510
phenoxy: [N-]=[N+]=NCCOc1ccccc1; 1.510
carboxy: [N-]=[N+]=NCCC(=O)O; 1.511
hydroxy: [N-]=[N+]=NCCO; 1.511
bromo: [N-]=[N+]=NCCBr; 1.512
chloro: [N-]=[N+]=NCCCl; 1.512
mercapto: [N-]=[N+]=NCCS; 1.512
difluoromethyl: [N-]=[N+]=NCCC(F)F; 1.514
propargyl: C#CCCCN=[N+]=[N-]; 1.514
chloromethyl: [N-]=[N+]=NCCCCl; 1.514
cyanomethyl: N#CCCCN=[N+]=[N-]; 1.515
allyl: C=CCCCN=[N+]=[N-]; 1.515
acetyl: CC(=O)CCN=[N+]=[N-]; 1.515
hydroxymethyl: [N-]=[N+]=NCCCO; 1.516
2-oxopropyl: CC(=O)CCCN=[N+]=[N-]; 1.516
H: CCN=[N+]=[N-]; 1.517
carbamoyl: [N-]=[N+]=NCCC(N)=O; 1.517
2-hydroxyethyl: [N-]=[N+]=NCCCCO; 1.518
ethyl: CCCCN=[N+]=[N-]; 1.519
methyl: CCCN=[N+]=[N-]; 1.520
isopropyl: CC(C)CCN=[N+]=[N-]; 1.521
cyclobutyl: [N-]=[N+]=NCCC1CCC1; 1.521
methylthio: CSCCN=[N+]=[N-]; 1.521
tert-butyl: CC(C)(C)CCN=[N+]=[N-]; 1.521
silyl: [N-]=[N+]=NCC[SiH3]; 1.521
dimethylphosphino: CP(C)CCN=[N+]=[N-]; 1.521
cyano: N#CCCN=[N+]=[N-]; 1.522
methoxymethyl: COCCCN=[N+]=[N-]; 1.522
cyclopropyl: [N-]=[N+]=NCCC1CC1; 1.522
trimethylsilyl: C[Si](C)(C)CCN=[N+]=[N-]; 1.524
isopropenyl: C=C(C)CCN=[N+]=[N-]; 1.525
ethynyl: C#CCCN=[N+]=[N-]; 1.527
4-methylphenyl: Cc1ccc(CCN=[N+]=[N-])cc1; 1.528
phenyl: [N-]=[N+]=NCCc1ccccc1; 1.528
4-methoxyphenyl: COc1ccc(CCN=[N+]=[N-])cc1; 1.528
4-(trifluoromethyl)phenyl: [N-]=[N+]=NCCc1ccc(C(F)(F)F)cc1; 1.528
4-nitrophenyl: [N-]=[N+]=NCCc1ccc([N+](=O)[O-])cc1; 1.529